**Isomers (computed, isolated molecules, 298.15 K, from a machine-learned potential, ±1.3 kJ/mol)**

C8H17BBrNO3SSi:

isomer,ΔH relative to the lowest isomer listed (kJ/mol)
C[Si](C)(C)OB(O)[C@]1(Br)SC[C@@H]2NCO[C@@H]21,0
C[Si](C)(C)OB(O)[C@]1(Br)SC[C@H]2NCO[C@H]21,16

C12H23N5O4S2Si:

isomer,ΔH relative to the lowest isomer listed (kJ/mol)
C[Si](C)([C@H]1[C@@H](NC(=O)c2ccon2)NCC[C@@H]1S(N)(=O)=O)[C@H](N)S,0
C[Si](C)([C@H]1[C@@H](NC(=O)c2ccon2)NCC[C@H]1S(N)(=O)=O)[C@H](N)S,5
C[Si](C)([C@H]1[C@H](NC(=O)c2ccon2)NCC[C@@H]1S(N)(=O)=O)[C@@H](N)S,12
C[Si](C)([C@H]1[C@H](NC(=O)c2ccon2)NCC[C@H]1S(N)(=O)=O)[C@H](N)S,13